Reaction thermochemistry (calculated, gas phase, 298.15 K, ±0.03 eV)

reaction: type; reaction enthalpy (eV); Gibbs energy of reaction (eV); log10 K
- COC(O)Cc1ccncc1 ⇌ COC(=O)Cc1ccncc1 + [H][H]: loss of hydrogen from the alcohol; 0.155; -0.234; 3.9
- COC(O)Cc1ccncc1 + ClCl ⇌ COC(O)C(Cl)c1ccncc1 + Cl: chlorination of a saturated carbon; -1.191; -1.162; 19.6
- COC(O)Cc1ccncc1 + C ⇌ CCc1ccncc1 + COCO: exchange of groups with methane; 0.375; 0.259; -4.4
- COC(O)Cc1ccncc1 + ClCl ⇌ COC(O)Cc1ccnc(Cl)c1 + Cl: chlorination of the aromatic ring; -1.340; -1.309; 22.1